Effects of one substituent, computed (isolated molecules, 298.15 K, ±0.02 eV)

Bond dissociation enthalpy:

| substituent | molecule | product | bond dissociation enthalpy (eV) |
| --- | --- | --- | --- |
| tert-butyl | CC(C)(C)CNC(=O)OCC(F)(F)F | CC(C)(C)CNC(=O)O[CH]C(F)(F)F + [H] | 4.305 |
| phenyl | O=C(NCc1ccccc1)OCC(F)(F)F | O=C(NCc1ccccc1)O[CH]C(F)(F)F + [H] | 4.310 |
| ethynyl | C#CCNC(=O)OCC(F)(F)F | C#CCNC(=O)O[CH]C(F)(F)F + [H] | 4.313 |
| acetoxy | CC(=O)OCNC(=O)OCC(F)(F)F | CC(=O)OCNC(=O)O[CH]C(F)(F)F + [H] | 4.326 |
| methylthio | CSCNC(=O)OCC(F)(F)F | CSCNC(=O)O[CH]C(F)(F)F + [H] | 4.332 |

| substituent | molecule | product | bond dissociation enthalpy (eV) |
| --- | --- | --- | --- |
| ethyl | CCc1ccc2ccc(N(C)C)cc2n1 | CCc1[c]cc2ccc(N(C)C)cc2n1 + [H] | 4.895 |
| amino | CN(C)c1ccc2ccc(N)nc2c1 | CN(C)c1ccc2c[c]c(N)nc2c1 + [H] | 4.897 |
| H | CN(C)c1ccc2cccnc2c1 | CN(C)c1ccc2c[c]cnc2c1 + [H] | 4.921 |
| ethynyl | C#Cc1ccc2ccc(N(C)C)cc2n1 | C#Cc1[c]cc2ccc(N(C)C)cc2n1 + [H] | 4.946 |
| chloro | CN(C)c1ccc2ccc(Cl)nc2c1 | CN(C)c1ccc2c[c]c(Cl)nc2c1 + [H] | 4.978 |

Deprotonation enthalpy:

| substituent | molecule | product | deprotonation enthalpy (eV) |
| --- | --- | --- | --- |
| formyl | CNC(=O)OCC=O | CNC(=O)O[CH-]C=O | 15.596 |
| acetyl | CNC(=O)OCC(C)=O | CNC(=O)O[CH-]C(C)=O | 15.744 |
| carboxy | CNC(=O)OCC(=O)O | CNC(=O)O[CH-]C(=O)O | 15.885 |
| cyano | CNC(=O)OCC#N | CNC(=O)O[CH-]C#N | 15.979 |
| methoxycarbonyl | CNC(=O)OCC(=O)OC | CNC(=O)O[CH-]C(=O)OC | 16.049 |